# Calculated proton affinities (isolated molecules, 298.15 K, machine-learned potential, ±2 kJ/mol)

## CN(C)C(CN)CC(C)(C)C

ion formed: atom; proton affinity (kJ/mol)
- C[NH+](C)C(CN)CC(C)(C)C: N; 1013
- CN(C)C(C[NH3+])CC(C)(C)C: N; 974

## CN(C)C(CN)CCN

- C[NH+](C)C(CN)CCN: N; 1021
- CN(C)C(C[NH3+])CCN: N; 997
- CN(C)C(CN)CC[NH3+]: N; 995

## CN(C)C(CN)Cc1ccc(Cl)cc1

- C[NH+](C)C(CN)Cc1ccc(Cl)cc1: N; 1003
- CN(C)C(C[NH3+])Cc1ccc(Cl)cc1: N; 965

## COC(=O)CC(Br)CN

- COC(=O)CC(Br)C[NH3+]: N; 938

## COC(=O)CC(C=O)CN

- COC(=O)CC(C=O)C[NH3+]: N; 969

## COC(=O)CC(CN)B(O)O

- COC(=O)CC(C[NH3+])B(O)O: N; 965
- C[OH+]C(=O)CC(CN)B(O)O: O; 843
- COC(=[OH+])CC(CN)B(O)O: O; 827

## COC(=O)CC(CN)SC

- COC(=O)CC(C[NH3+])SC: N; 960
- COC(=O)CC(CN)[SH+]C: S; 902

## COC(C)CN

- COC(C)C[NH3+]: N; 940